Tautomeric equilibria (computed, isolated molecules, 298.15 K, from a machine-learned potential, ±1.7 kJ/mol)

tautomer A: tautomer B | ΔH (A to B) (kJ/mol) | ΔG (A to B) (kJ/mol) | B at equilibrium (%)
C=CCC(=O)OC(C)C: C=CC=C(O)OC(C)C | 90.9 | 92.1 | <1